Conformers (computed, isolated molecules, atoms numbered as in the SMILES, hydrogens last, ±0.004 eV):

COc1ccc(S(C)(=O)=O)c2c1CCCC2:

conformer: shape | energy above the lowest (eV)
1: C1-O2-C3-C4 -1°; C5-C6-S7-C8 -101° | 0.000
2: C1-O2-C3-C4 0°; C5-C6-S7-C8 -111° | 0.001
3: C1-O2-C3-C4 0°; C5-C6-S7-C8 -108° | 0.109
4: C1-O2-C3-C4 0°; C5-C6-S7-C8 8° | 0.110

COc1ccc(S(N)(=O)=O)cc1:

1: C1-O2-C3-C4 179°; C5-C6-S7-N8 84°; C6-S7-N8-H18 -66° | 0.000
2: C1-O2-C3-C4 1°; C5-C6-S7-N8 92°; C6-S7-N8-H18 117° | 0.001

COc1ccc(S(N)(=O)=O)cc1C[C@H](O)CCO:

1: C1-O2-C3-C4 0°; C5-C6-S7-N8 -113°; C6-S7-N8-H24 102°; C11-C12-C13-C14 97°; C12-C13-C14-O15 -63°; hydrogen bond O18-H···O15 1.99 Å | 0.000
2: C1-O2-C3-C4 -1°; C5-C6-S7-N8 -104°; C6-S7-N8-H24 -127°; C11-C12-C13-C14 -102°; C12-C13-C14-O15 -172°; hydrogen bond O18-H···O15 1.99 Å | 0.043
3: C1-O2-C3-C4 0°; C5-C6-S7-N8 106°; C6-S7-N8-H24 -106°; C11-C12-C13-C14 -101°; C12-C13-C14-O15 -171°; hydrogen bond O18-H···O15 1.99 Å | 0.047
4: C1-O2-C3-C4 -1°; C5-C6-S7-N8 96°; C6-S7-N8-H24 124°; C11-C12-C13-C14 -109°; C12-C13-C14-O15 -176°; hydrogen bond O15-H···O18 1.96 Å | 0.066
5: C1-O2-C3-C4 0°; C5-C6-S7-N8 -104°; C6-S7-N8-H24 -124°; C11-C12-C13-C14 96°; C12-C13-C14-O15 61° | 0.079

COc1ccc(SC)cc1N:

1: C1-O2-C3-C4 -1°; C5-C6-S7-C8 97°; C9-C10-N11-H21 -29° | 0.000
2: C1-O2-C3-C4 0°; C5-C6-S7-C8 -108°; C9-C10-N11-H21 29° | 0.000
3: C1-O2-C3-C4 1°; C5-C6-S7-C8 118°; C9-C10-N11-H21 -30° | 0.003
4: C1-O2-C3-C4 -91°; C5-C6-S7-C8 -178°; C9-C10-N11-H21 -28° | 0.074
5: C1-O2-C3-C4 -92°; C5-C6-S7-C8 -57°; C9-C10-N11-H21 -154° | 0.096

COc1ccc(SC[C@H]2CCCC[C@H]2C)cc1:

1: C1-O2-C3-C4 179°; C5-C6-S7-C8 65°; C6-S7-C8-C9 61°; S7-C8-C9-C10 63°; C8 on C9 axial; C15 on C14 equatorial | 0.000
2: C1-O2-C3-C4 1°; C5-C6-S7-C8 -59°; C6-S7-C8-C9 -82°; S7-C8-C9-C10 75°; C8 on C9 equatorial; C15 on C14 axial | 0.059
3: C1-O2-C3-C4 180°; C5-C6-S7-C8 -168°; C6-S7-C8-C9 173°; S7-C8-C9-C10 61°; C8 on C9 axial; C15 on C14 equatorial | 0.063
4: C1-O2-C3-C4 -3°; C5-C6-S7-C8 -114°; C6-S7-C8-C9 -179°; S7-C8-C9-C10 132°; C8 on C9 axial; C15 on C14 equatorial | 0.103
5: C1-O2-C3-C4 0°; C5-C6-S7-C8 50°; C6-S7-C8-C9 135°; S7-C8-C9-C10 141°; C8 on C9 axial; C15 on C14 equatorial | 0.141

COc1ccc(SC[C@H]2CCCC[C@@H]2C)cc1:

1: C1-O2-C3-C4 178°; C5-C6-S7-C8 69°; C6-S7-C8-C9 63°; S7-C8-C9-C10 62°; C8 on C9 equatorial; C15 on C14 equatorial | 0.000
2: C1-O2-C3-C4 -180°; C5-C6-S7-C8 -111°; C6-S7-C8-C9 62°; S7-C8-C9-C10 64°; C8 on C9 equatorial; C15 on C14 equatorial | 0.005
3: C1-O2-C3-C4 0°; C5-C6-S7-C8 57°; C6-S7-C8-C9 80°; S7-C8-C9-C10 -74°; C8 on C9 equatorial; C15 on C14 equatorial | 0.040
4: C1-O2-C3-C4 178°; C5-C6-S7-C8 19°; C6-S7-C8-C9 172°; S7-C8-C9-C10 -69°; C8 on C9 equatorial; C15 on C14 equatorial | 0.062
5: C1-O2-C3-C4 180°; C5-C6-S7-C8 -71°; C6-S7-C8-C9 -59°; S7-C8-C9-C10 172°; C8 on C9 axial; C15 on C14 axial | 0.078